## Geometry, computed (gas phase, Å, at the energy minimum)

24
C8H11F3O2
C -1.099 -0.695 -2.682
H 0.360 1.772 1.739
F -1.722 -1.606 -1.918
C -0.238 0.861 1.814
H 1.865 0.616 0.086
H 1.941 -0.719 -1.968
O 0.433 -1.083 3.082
H 1.739 -1.033 0.712
C 1.046 -0.779 -1.355
C 1.255 -0.294 0.079
H -0.420 1.835 -0.641
F -0.527 -1.360 -3.695
H -1.262 1.186 2.013
C 0.217 0.099 3.028
C -0.094 0.108 -1.904
H 0.728 -1.821 -1.341
H 0.287 0.850 -2.605
C -0.160 0.049 0.537
H -0.708 -0.886 0.679
H -1.820 0.777 -0.706
H 0.616 0.344 4.835
C -0.732 0.790 -0.674
F -2.054 0.082 -3.214
O 0.348 0.909 4.099
SMILES: O=C(O)C[C@@H]1CC[C@@H](C(F)(F)F)C1